## Computed conformers (gas phase, atoms numbered as in the SMILES, hydrogens last, ±0.1 kcal/mol)

### C[S@@](=O)[C@@H]1C(=O)NC(=O)[C@H]1CN

conformer: shape | ΔE (kcal/mol)
1: C1-S2-C4-C5 48°; C8-C10-C11-N12 59°; C10-C11-N12-H21 159° | 0.00
2: C1-S2-C4-C5 48°; C8-C10-C11-N12 58°; C10-C11-N12-H21 160° | 0.01
3: C1-S2-C4-C5 45°; C8-C10-C11-N12 169°; C10-C11-N12-H21 51° | 0.74
4: C1-S2-C4-C5 -65°; C8-C10-C11-N12 178°; C10-C11-N12-H21 70° | 0.77
5: C1-S2-C4-C5 -63°; C8-C10-C11-N12 -65°; C10-C11-N12-H21 52° | 1.50

### C[S@@](=O)[C@H]1C(=O)NC(=O)[C@@H]1CN

1: C1-S2-C4-C5 77°; C8-C10-C11-N12 -57°; C10-C11-N12-H21 -160° | 0.00
2: C1-S2-C4-C5 84°; C8-C10-C11-N12 -166°; C10-C11-N12-H21 -170° | 1.05
3: C1-S2-C4-C5 173°; C8-C10-C11-N12 -59°; C10-C11-N12-H21 -164° | 1.56
4: C1-S2-C4-C5 76°; C8-C10-C11-N12 66°; C10-C11-N12-H21 -51° | 2.01

### C[S@@](=O)[C@H]1C(=O)NC(=O)[C@H]1CN

1: C1-S2-C4-C5 69°; C8-C10-C11-N12 -166°; C10-C11-N12-H21 159°; hydrogen bond N12-H···O3 2.11 Å | 0.00
2: C1-S2-C4-C5 70°; C8-C10-C11-N12 57°; C10-C11-N12-H21 144° | 0.56
3: C1-S2-C4-C5 69°; C8-C10-C11-N12 -70°; C10-C11-N12-H21 69° | 1.58
4: C1-S2-C4-C5 75°; C8-C10-C11-N12 54°; C10-C11-N12-H21 -51°; hydrogen bond N12-H···O3 2.27 Å | 1.99

### C[S@@](=O)[C@@H]1C(=O)NC(=O)[C@H]1CO

1: C1-S2-C4-C5 46°; C8-C10-C11-O12 168°; C10-C11-O12-H21 36°; hydrogen bond O12-H···O3 2.02 Å | 0.00
2: C1-S2-C4-C5 48°; C8-C10-C11-O12 64°; C10-C11-O12-H21 -173° | 0.70
3: C1-S2-C4-C5 -64°; C8-C10-C11-O12 -66°; C10-C11-O12-H21 49°; hydrogen bond O12-H···O9 2.12 Å | 0.83
4: C1-S2-C4-C5 -62°; C8-C10-C11-O12 66°; C10-C11-O12-H21 -167° | 0.83
5: C1-S2-C4-C5 49°; C8-C10-C11-O12 -65°; C10-C11-O12-H21 51°; hydrogen bond O12-H···O9 2.14 Å | 1.50

### C[S@@](=O)[C@H]1C(=O)NC(=O)[C@H]1CO

1: C1-S2-C4-C5 71°; C8-C10-C11-O12 -168°; C10-C11-O12-H21 -80°; hydrogen bond O12-H···O3 1.89 Å | 0.00
2: C1-S2-C4-C5 80°; C8-C10-C11-O12 62°; C10-C11-O12-H21 97°; hydrogen bond O12-H···O3 1.99 Å | 1.32
3: C1-S2-C4-C5 174°; C8-C10-C11-O12 59°; C10-C11-O12-H21 85°; hydrogen bond O12-H···O3 1.83 Å | 1.95
4: C1-S2-C4-C5 71°; C8-C10-C11-O12 -65°; C10-C11-O12-H21 59°; hydrogen bond O12-H···O9 2.11 Å | 2.75
5: C1-S2-C4-C5 76°; C8-C10-C11-O12 60°; C10-C11-O12-H21 164° | 2.89

### C[S@@](=O)[C@H]1C(=O)NC(=O)[C@@H]1F

1: C1-S2-C4-C5 79° | 0.00
2: C1-S2-C4-C5 -43° | 3.93